**Geometry, calculated (isolated molecules, Å, at the energy minimum)**

**OB(OCNC1CCCCC1)c1nncs1, C9H16BN3O2S**

Rotational constants (GHz): 1.171, 0.200, 0.193

32
OB(OCNC1CCCCC1)c1nncs1 C9H16BN3O2S
C 1.4150 -0.2432 0.9700
N 0.0198 0.4237 -4.6713
H -1.8310 0.5123 1.1132
H 1.5260 1.1494 -2.9875
B -0.2594 1.1508 -2.2917
C -0.2240 -1.1842 3.2175
H -2.5440 -0.4760 -6.4100
S -2.4397 0.2963 -4.0687
H 1.7660 0.5161 0.2709
H 0.3426 2.0695 -0.0314
C -0.6971 1.7595 0.0289
H -0.0906 -2.4987 1.5183
O -1.1403 1.3625 -1.2955
H -0.5536 -1.9824 3.8842
C -0.8027 0.6388 -3.6738
O 1.0761 1.3556 -2.1613
C -0.0808 -0.4942 0.7807
H 1.8133 -1.8710 3.1828
H -0.7669 -0.2810 3.5025
C -1.8845 -0.1355 -5.6286
H -1.6418 -1.6928 1.6584
H 2.8330 0.2770 2.5053
C 1.7560 0.1331 2.4078
H 1.4993 -0.6520 4.4068
N -0.8512 0.7341 0.9953
H 1.2784 1.0834 2.6551
H -1.3207 2.6059 0.3026
H -0.2440 -0.8798 -0.2345
H 1.9362 -1.1673 0.7031
C -0.5643 -1.5476 1.7747
C 1.2729 -0.9392 3.3789
N -0.5980 -0.0230 -5.8025

**OB(OCN[C@@H]1CCCOC1)c1nnns1, C7H13BN4O3S**

Rotational constants (GHz): 0.918, 0.235, 0.216

29
OB(OCN[C@@H]1CCCOC1)c1nnns1 C7H13BN4O3S
N 0.6263 0.1138 -1.1551
H 1.2324 -2.2587 -1.0282
H 1.1258 2.0061 -1.7228
S 2.6276 3.6168 2.0660
H -2.9663 -1.4645 0.5207
C 0.1574 -2.2517 -1.2049
N 2.6244 1.7402 0.4399
H -0.5004 1.4588 -2.2154
B 0.2402 2.7024 0.7160
C -0.8723 -0.9040 0.6111
H -2.0564 -2.2830 1.7808
N 4.0664 2.8360 1.7384
C 1.7956 2.6089 0.9856
N 3.8951 1.8944 0.8887
H -1.3777 3.4616 1.4603
H -0.0175 -2.4585 -2.2662
C -2.0056 -1.9284 0.7522
C -0.3968 -0.8652 -0.8393
C -1.7667 -3.1031 -0.2012
O -0.3792 -3.2918 -0.4061
H -1.2022 0.0830 0.9287
O -0.4036 2.1624 -0.3296
H -2.2589 -2.9299 -1.1658
H -2.1513 -4.0351 0.2054
C 0.2485 1.4367 -1.4286
H 1.4392 0.0699 -0.5552
H -1.2558 -0.6326 -1.4766
H -0.0281 -1.1932 1.2410
O -0.4401 3.4086 1.6602

**OB(OCO[C@@H]1CCN[C@@H]2CNCS[C@@H]21)c1cnncn1, C11H18BN5O3S**

Rotational constants (GHz): 0.491, 0.163, 0.145

39
OB(OCO[C@@H]1CCN[C@@H]2CNCS[C@@H]21)c1cnncn1 C11H18BN5O3S
C -1.0115 -0.8708 1.0378
H 3.5057 1.2531 2.6156
C -0.9532 -0.2445 -0.3518
H 0.5149 -1.3515 3.0829
N 5.5023 2.6026 0.4518
H -2.9949 2.0279 -2.0028
H -1.9447 1.5472 0.1961
H -2.3974 -1.8595 2.3363
N 4.2106 0.9073 -0.6316
O 2.2893 -1.2417 -0.4664
H 5.6494 2.0956 -1.5210
H -0.0236 0.3238 -0.4506
H 1.4871 -1.7797 -0.4379
H -2.5161 -2.3340 0.6369
H -0.1184 0.1499 -3.0857
H -0.8180 -0.0751 1.7660
C 0.9705 -1.6094 2.1259
C -2.3689 -1.4905 1.3105
C 5.1341 1.8711 -0.5975
C -3.4632 -0.4568 1.0908
H 1.5599 -2.5201 2.2153
N -3.3840 0.0593 -0.2706
C 3.6045 0.6623 0.5335
O 1.8171 -0.5242 1.8000
B 2.4936 -0.4625 0.6087
C -2.1223 0.7319 -0.5291
H -4.4416 -0.9117 1.2360
H -4.1443 0.7069 -0.4352
H -1.2394 1.9807 -2.0312
O 0.0060 -1.8703 1.1607
N -2.1684 0.4287 -3.0352
S -0.9193 -1.5642 -1.6027
H -3.0146 -0.1256 -2.9821
H -1.0571 -1.0995 -3.9163
C 3.9726 1.4170 1.6552
H -3.3536 0.3451 1.8383
C -1.0290 -0.4492 -3.0457
C -2.1332 1.3621 -1.9215
N 4.8993 2.3682 1.6163